**Calculated enthalpies of homolysis (gas phase, 298.15 K, machine-learned potential, ±0.6 kcal/mol)**

NC1CCO1:

bond  radicals formed                   enthalpy of homolysis (kcal/mol)
C-N   amino radical, [NH2] + [CH]1CCO1  91.9
N-H   [NH]C1CCO1 + hydrogen atom, [H]   102.9
C-H   N[C]1CCO1 + hydrogen atom, [H]    96.4
C-H   NC1[CH]CO1 + hydrogen atom, [H]   102.6
C-H   NC1C[CH]O1 + hydrogen atom, [H]   95.5

C#CC(O)NC(=O)c1ccccc1:

bond  radicals formed                                 enthalpy of homolysis (kcal/mol)
C-C   [C]#C + O=C(N[CH]O)c1ccccc1                     114.6
C-O   C#C[CH]NC(=O)c1ccccc1 + hydroxyl radical, [OH]  80.8
C-N   C#C[CH]O + [NH]C(=O)c1ccccc1                    83.0
C-N   C#CC([NH])O + O=[C]c1ccccc1                     98.3
C-C   C#CC(O)N[C]=O + phenyl radical, [c]1ccccc1      103.3
C-H   [C]#CC(O)NC(=O)c1ccccc1 + hydrogen atom, [H]    133.8
C-H   C#C[C](O)NC(=O)c1ccccc1 + hydrogen atom, [H]    81.2
O-H   C#CC([O])NC(=O)c1ccccc1 + hydrogen atom, [H]    110.8
N-H   C#CC(O)[N]C(=O)c1ccccc1 + hydrogen atom, [H]    109.8
C-H   C#CC(O)NC(=O)c1[c]cccc1 + hydrogen atom, [H]    111.3
C-H   C#CC(O)NC(=O)c1c[c]ccc1 + hydrogen atom, [H]    113.0
C-H   C#CC(O)NC(=O)c1cc[c]cc1 + hydrogen atom, [H]    112.9

CC(C)c1cc(C(F)(F)F)[nH]n1:

bond  radicals formed                                     enthalpy of homolysis (kcal/mol)
C-C   methyl radical, [CH3] + C[CH]c1cc(C(F)(F)F)[nH]n1   79.0
C-C   isopropyl radical, C[CH]C + FC(F)(F)c1c[c]n[nH]1    108.2
C-C   CC(C)c1c[c][nH]n1 + F[C](F)F                        114.5
C-F   CC(C)c1cc([C](F)F)[nH]n1 + fluorine atom, [F]       119.6
C-H   [CH2]C(C)c1cc(C(F)(F)F)[nH]n1 + hydrogen atom, [H]  102.0
C-H   C[C](C)c1cc(C(F)(F)F)[nH]n1 + hydrogen atom, [H]    87.4
C-H   CC(C)c1[c]c(C(F)(F)F)[nH]n1 + hydrogen atom, [H]    121.0
N-H   CC(C)C1=N[N]C(C(F)(F)F)=C1 + hydrogen atom, [H]     107.6

CS(=O)(=O)c1ccc(O)c(CO)c1:

bond  radicals formed                                      enthalpy of homolysis (kcal/mol)
C-S   methyl radical, [CH3] + O=[S](=O)c1ccc(O)c(CO)c1     71.7
C-S   C[S](=O)=O + OCc1c[c]ccc1O                           85.2
C-O   CS(=O)(=O)c1cc[c]c(CO)c1 + hydroxyl radical, [OH]    116.4
C-C   CS(=O)(=O)c1c[c]c(O)cc1 + [CH2]O                     104.1
C-O   [CH2]c1cc(S(C)(=O)=O)ccc1O + hydroxyl radical, [OH]  85.0
C-H   [CH2]S(=O)(=O)c1ccc(O)c(CO)c1 + hydrogen atom, [H]   104.1
C-H   CS(=O)(=O)c1[c]cc(O)c(CO)c1 + hydrogen atom, [H]     114.4
C-H   CS(=O)(=O)c1c[c]c(O)c(CO)c1 + hydrogen atom, [H]     115.3
O-H   CS(=O)(=O)c1ccc([O])c(CO)c1 + hydrogen atom, [H]     91.7
C-H   CS(=O)(=O)c1ccc(O)c([CH]O)c1 + hydrogen atom, [H]    85.4
O-H   CS(=O)(=O)c1ccc(O)c(C[O])c1 + hydrogen atom, [H]     106.4
C-H   CS(=O)(=O)c1[c]c(CO)c(O)cc1 + hydrogen atom, [H]     114.3